**Reaction energies, calculated (gas phase, 298.15 K, ±0.02 eV)**

reaction: heat of reaction (eV)
- NN=CC(F)F + C → CC=NN + FCF: 0.241
- NN=CC(F)F + [H][H] → NNCC(F)F: -0.749
- NN=CC(F)F + ClCl → NN=CC(F)(F)Cl + Cl: -1.171
- NN=CC(F)F + C → C=NN + CC(F)F: 0.107
- FN1CCN(C(F)(F)F)CC1 + ClCl → FN1CCN(C(F)(F)F)C(Cl)C1 + Cl: -1.243
- FN1CCN(C(F)(F)F)CC1 + ClCl → FN1CCN(C(F)(F)F)CC1Cl + Cl: -1.205